# Tautomers, computed (isolated molecules, 298.15 K, from a machine-learned potential, ±0.6 kcal/mol)

| tautomer A | tautomer B | ΔH (A to B) (kcal/mol) | ΔG (A to B) (kcal/mol) | B at equilibrium (%) |
| --- | --- | --- | --- | --- |
| CC(=O)OCOc1cccc(N)c1 | C=C(O)OCOc1cccc(N)c1 | 25.3 | 25.9 | <1 |
| CC(=O)OCOc1cccc(O)c1 | CC(=O)OCOC1=CC=CC(=O)C1 | 15.3 | 14.5 | <1 |
| CC(=O)OCOc1cccc(O)c1 | C=C(O)OCOC1=CC=CC(=O)C1 | 42.3 | 42.2 | <1 |
| CC(=O)OCOc1cccc(O)c1 | C=C(O)OCOc1cccc(O)c1 | 25.3 | 25.9 | <1 |
| CC(=O)OCOc1cccc(S)c1 | C=C(O)OCOC1=CC=CC(=S)C1 | 47.3 | 48.0 | <1 |
| CC(=O)OCOc1cccc(S)c1 | C=C(O)OCOc1cccc(S)c1 | 25.4 | 26.1 | <1 |
| CC(=O)OCOc1cccc(S)c1 | CC(=O)OCOC1=CC=CC(=S)C1 | 21.9 | 22.0 | <1 |
| CC(=O)OCOc1cccc([N+](=O)[O-])c1 | C=C(O)OCOc1cccc([N+](=O)[O-])c1 | 25.4 | 26.1 | <1 |
| CC(=O)Oc1cccc(OCC(=O)O)c1 | CC(=O)Oc1cccc(OC=C(O)O)c1 | 23.1 | 22.5 | <1 |
| CC(=O)Oc1cccc(OCC(=O)O)c1 | C=C(O)Oc1cccc(OCC(=O)O)c1 | 25.3 | 25.6 | <1 |
| CC(=O)Oc1cccc(OCC(=O)O)c1 | C=C(O)Oc1cccc(OC=C(O)O)c1 | 48.2 | 48.0 | <1 |
| CC(=O)Oc1cccc(OCC(C)C)c1 | C=C(O)Oc1cccc(OCC(C)C)c1 | 24.4 | 25.0 | <1 |
| CC(=O)Oc1cccc(OCC(F)(F)F)c1 | C=C(O)Oc1cccc(OCC(F)(F)F)c1 | 24.5 | 25.1 | <1 |
| CC(=O)Oc1cccc(OCC2CC2)c1 | C=C(O)Oc1cccc(OCC2CC2)c1 | 25.0 | 25.5 | <1 |
| CC(=O)Oc1cccc(OCC=O)c1 | CC(=O)Oc1cccc(OC=CO)c1 | 4.7 | 5.4 | <1 |
| CC(=O)Oc1cccc(OCC=O)c1 | C=C(O)Oc1cccc(OCC=O)c1 | 24.7 | 25.8 | <1 |
| CC(=O)Oc1cccc(OCC=O)c1 | C=C(O)Oc1cccc(OC=CO)c1 | 30.2 | 31.4 | <1 |
| CC(=O)Oc1cccc(OCCN)c1 | C=C(O)Oc1cccc(OCCN)c1 | 24.4 | 24.9 | <1 |
| CC(=O)Oc1cccc(OCCl)c1 | C=C(O)Oc1cccc(OCCl)c1 | 24.9 | 25.5 | <1 |
| CC(=O)Oc1cccc(OCF)c1 | C=C(O)Oc1cccc(OCF)c1 | 24.8 | 25.4 | <1 |